**Computed reaction enthalpies from bond strengths (gas phase, 298.15 K, bond dissociation enthalpies in kJ/mol, ±2 kJ/mol)**

O=CCN=CCS + chloromethane (CCl) -> CCN=CCS + O=CCl; broken C-C in O=CCN=CCS 293, C-Cl in chloromethane (CCl) 350; formed C-C in CCN=CCS 328, C-Cl in O=CCl 347; ΔH 643 - 675 = -32 kJ/mol

O=CCN=CC[N+](=O)[O-] + hydrogen chloride (Cl) -> O=CCN=CCCl + O=[NH+][O-]; broken C-N in O=CCN=CC[N+](=O)[O-] 195, Cl-H in hydrogen chloride (Cl) 431; formed C-Cl in O=CCN=CCCl 299, N-H in O=[NH+][O-] 294; ΔH 626 - 593 = 33 kJ/mol